Geometry and vibrations (calculated, gas phase, Å, at the energy minimum):

CCc1cc2c(C#N)c(C(N)=O)ccc2cc1C(=O)O, C15H12N2O3

Frequencies (harmonic, cm-1): 25, 28, 48, 49, 99, 118, 135, 156, 169, 199, 216, 230, 274, 284, 310, 328, 336, 370, 391, 433, 438, 457, 470, 509, 530, 536, 589, 596, 606, 619, 650, 682, 702, 722, 753, 758, 779, 800, 805, 809, 860, 912, 916, 940, 974, 1007, 1038, 1087, 1092, 1101, 1109, 1170, 1186, 1192, 1222, 1249, 1278, 1310, 1328, 1357, 1382, 1384, 1405, 1409, 1424, 1439, 1495, 1500, 1505, 1515, 1536, 1605, 1632, 1642, 1670, 1745, 1797, 2267, 3043, 3058, 3113, 3132, 3141, 3177, 3188, 3213, 3228, 3599, 3732, 3778
Zero-point energy: 153.1 kcal/mol
Entropy at 298.15 K (vibrations below 60 cm^-1 counted as 60): 564.8 J/(mol K)
Rotational constants (GHz): 0.723, 0.195, 0.156

32
CCc1cc2c(C#N)c(C(N)=O)ccc2cc1C(=O)O
H 2.495 -3.324 0.723
H -4.679 0.644 0.275
C 1.850 -3.165 1.584
N -4.862 1.371 -0.389
H -2.066 2.755 -2.701
H -5.792 1.744 -0.456
H -0.575 -0.817 1.764
C 1.648 0.583 -1.056
C -3.904 2.042 -1.066
C 2.194 -0.251 -0.104
C 3.640 -0.586 -0.207
C 1.381 -0.778 0.947
N -3.332 -0.296 1.911
O 4.295 0.210 -1.080
O -4.170 2.990 -1.784
O 4.208 -1.464 0.392
H 5.207 -0.107 -1.085
C -2.707 0.184 1.060
C -0.536 0.402 -0.013
H 2.276 0.986 -1.836
C 0.048 -0.433 0.966
C -1.924 0.745 0.000
C -0.290 1.776 -2.016
H 1.242 -1.573 2.895
C 0.280 0.924 -1.041
H 0.343 2.176 -2.796
H 2.196 -3.811 2.390
H 2.897 -1.434 2.316
C -1.619 2.095 -1.974
C -2.467 1.577 -0.967
H 0.835 -3.462 1.321
C 1.885 -1.702 2.024

C=C(C)CC(=C=O)N(C)C, C8H13NO

Frequencies (harmonic, cm-1): 47, 55, 68, 107, 144, 181, 225, 254, 263, 290, 377, 393, 419, 424, 438, 489, 553, 677, 690, 768, 837, 908, 915, 979, 993, 1040, 1063, 1069, 1120, 1174, 1187, 1209, 1238, 1310, 1316, 1338, 1411, 1412, 1442, 1449, 1468, 1477, 1488, 1492, 1499, 1503, 1505, 1523, 1708, 2147, 2947, 2968, 3023, 3030, 3064, 3080, 3088, 3094, 3130, 3131, 3133, 3141, 3229
Zero-point energy: 123.1 kcal/mol
Entropy at 298.15 K (vibrations below 60 cm^-1 counted as 60): 447.5 J/(mol K)
Rotational constants (GHz): 1.700, 0.978, 0.790

23
C=C(C)CC(=C=O)N(C)C
C 1.878 0.065 1.336
H -0.636 -2.747 1.081
C 0.261 1.953 -0.932
H 1.955 0.625 -2.416
C -0.960 -2.202 0.192
C 2.051 0.412 -1.354
H 2.832 1.071 -0.944
H -1.712 -2.794 -0.324
C -2.719 -0.445 0.226
H 2.370 -0.622 -1.230
N 0.763 0.603 -0.715
H -3.393 -1.085 -0.326
H -3.076 0.540 0.499
H -0.090 -2.096 -0.457
H 0.929 2.715 -0.509
C -1.495 -0.854 0.563
H -1.063 0.998 1.535
O 2.870 -0.182 1.905
C 0.752 0.232 0.661
H -0.386 -0.408 2.336
H -0.723 2.057 -0.480
H 0.162 2.124 -2.002
C -0.573 0.038 1.355

OC[C@H]1CCC[C@@H](C[C@H]2CC[C@H]3CCCC[C@@]34CCC[C@H]24)N1, C20H35NO

Frequencies (harmonic, cm-1): 21, 31, 53, 85, 109, 125, 141, 150, 162, 166, 190, 216, 228, 249, 254, 268, 284, 304, 323, 338, 350, 398, 407, 428, 434, 450, 477, 490, 500, 529, 549, 574, 579, 611, 641, 653, 729, 773, 782, 808, 828, 837, 850, 855, 861, 880, 888, 902, 907, 923, 932, 943, 956, 962, 977, 983, 987, 1002, 1009, 1021, 1029, 1050, 1056, 1068, 1090, 1092, 1101, 1116, 1120, 1135, 1140, 1146, 1150, 1160, 1170, 1173, 1181, 1192, 1196, 1206, 1210, 1229, 1238, 1246, 1256, 1264, 1271, 1283, 1288, 1291, 1295, 1301, 1314, 1319, 1324, 1335, 1336, 1342, 1344, 1351, 1354, 1363, 1367, 1371, 1376, 1379, 1385, 1388, 1396, 1398, 1404, 1413, 1435, 1452, 1453, 1473, 1478, 1486, 1488, 1492, 1492, 1495, 1502, 1502, 1503, 1507, 1511, 1514, 1517, 1526, 2952, 2954, 2994, 2998, 3001, 3010, 3013, 3015, 3016, 3017, 3022, 3024, 3029, 3033, 3034, 3034, 3043, 3048, 3051, 3061, 3062, 3065, 3065, 3065, 3069, 3072, 3075, 3080, 3083, 3083, 3090, 3106, 3118, 3482, 3867
Zero-point energy: 333.0 kcal/mol
Entropy at 298.15 K (vibrations below 60 cm^-1 counted as 60): 606.8 J/(mol K)
Rotational constants (GHz): 0.494, 0.141, 0.131

57
OC[C@H]1CCC[C@@H](C[C@H]2CC[C@H]3CCCC[C@@]34CCC[C@H]24)N1
H 4.592 0.565 3.092
C -1.503 -1.368 -3.318
C -0.078 0.631 -2.851
H 2.063 1.528 1.442
C 0.331 -3.649 -2.453
C -0.771 0.044 -1.632
H -0.817 -5.375 -1.857
H -0.238 1.704 -2.955
H 2.070 3.397 4.668
H -2.438 -4.097 -0.378
H 0.999 0.460 -2.830
H 0.772 1.411 4.038
C -1.477 -2.197 -0.771
C -0.813 -1.461 -1.946
H -2.537 -3.579 -2.056
C 2.799 0.863 3.807
O 3.892 1.203 2.957
H -1.347 -0.468 1.625
H -1.438 -2.273 -3.919
C -0.138 1.802 0.067
C 1.871 3.202 3.612
H 1.299 -4.155 -2.478
C -1.673 -0.148 0.634
H -0.028 -0.535 -4.714
C -1.884 -3.603 -1.180
H 1.117 -1.715 -2.958
C 0.130 2.166 1.521
H -0.080 -3.741 -3.460
H -0.542 4.209 1.350
H 2.539 -0.192 3.690
H -0.070 -4.516 -0.524
C -2.462 -1.297 -0.041
H -0.980 2.404 -0.293
H -2.341 0.706 0.784
H -1.461 0.452 -4.545
N 1.248 1.374 2.028
H -0.743 1.889 2.124
H 2.768 3.481 3.053
H 3.053 1.059 4.852
H -1.812 0.381 -1.743
H -2.563 -1.140 -3.190
C 0.681 4.021 3.128
H 0.733 2.101 -0.528
C 0.348 3.670 1.682
H -0.667 -2.344 -0.042
H 0.438 -0.248 0.125
C -0.762 -0.175 -3.994
H -3.002 -1.865 0.718
C -0.595 -4.377 -1.474
C 1.613 1.710 3.402
H -3.215 -0.903 -0.728
H -0.188 3.803 3.757
H 1.144 -2.048 -1.233
C 0.544 -2.159 -2.142
C -0.438 0.330 -0.181
H 1.174 3.974 1.030
H 0.884 5.087 3.228

OC[C@H]1CCC[C@@H](C[C@H]2CC[C@@H]3CCCC[C@@]34CCC[C@@H]24)N1, C20H35NO

Frequencies (harmonic, cm-1): 11, 30, 52, 69, 87, 116, 128, 147, 155, 179, 192, 205, 210, 240, 268, 277, 278, 285, 322, 380, 385, 403, 427, 442, 454, 463, 469, 484, 509, 525, 534, 556, 576, 609, 637, 659, 709, 772, 780, 814, 824, 851, 856, 867, 886, 887, 899, 902, 912, 926, 933, 946, 961, 964, 977, 989, 1004, 1011, 1029, 1040, 1049, 1060, 1078, 1079, 1083, 1090, 1099, 1111, 1115, 1125, 1130, 1138, 1139, 1151, 1162, 1169, 1186, 1194, 1199, 1210, 1220, 1231, 1236, 1249, 1266, 1269, 1280, 1289, 1296, 1300, 1308, 1316, 1318, 1323, 1333, 1340, 1343, 1347, 1352, 1354, 1364, 1366, 1369, 1374, 1378, 1380, 1383, 1390, 1392, 1394, 1395, 1402, 1415, 1420, 1453, 1470, 1479, 1486, 1489, 1491, 1492, 1495, 1497, 1498, 1500, 1502, 1508, 1517, 1521, 1522, 2968, 2972, 2990, 3001, 3002, 3007, 3008, 3013, 3013, 3019, 3021, 3022, 3024, 3025, 3036, 3038, 3040, 3048, 3053, 3053, 3054, 3057, 3068, 3070, 3070, 3072, 3077, 3081, 3086, 3092, 3094, 3099, 3106, 3438, 3750
Zero-point energy: 333.0 kcal/mol
Entropy at 298.15 K (vibrations below 60 cm^-1 counted as 60): 610.7 J/(mol K)
Rotational constants (GHz): 0.505, 0.143, 0.127

57
OC[C@H]1CCC[C@@H](C[C@H]2CC[C@@H]3CCCC[C@@]34CCC[C@@H]24)N1
C -0.040 0.446 0.173
H -0.903 -0.051 -4.164
H 2.132 2.437 -3.181
H -2.166 1.355 -2.379
C -1.015 -0.069 2.494
H 3.809 1.825 -0.765
H -1.127 1.415 4.056
H 0.625 -1.279 -2.263
C 2.958 2.368 -1.180
H -0.894 -2.271 4.998
H -0.718 1.587 -4.739
C -1.689 -3.736 2.812
C -1.890 -2.262 3.100
C -1.222 1.188 -0.436
H 0.034 -1.793 2.665
H -1.901 -0.173 5.848
H -0.199 -0.622 -0.009
H -2.151 0.891 0.054
H -1.458 -0.208 -2.033
H 2.071 2.385 0.823
H 3.279 3.395 -1.351
H 2.787 -0.813 -4.288
H -0.002 2.371 -2.684
C -0.223 0.806 -4.160
C 1.719 -0.783 -4.067
C -1.996 -0.426 4.792
C 1.070 0.373 -4.837
C 1.495 -0.681 -2.547
C -0.966 0.338 3.966
C -1.301 0.870 -1.919
H -2.640 -2.470 5.113
H -2.866 -1.970 2.696
C -0.049 1.277 -2.697
H -0.718 -4.051 3.219
H -1.337 -3.240 1.008
H 0.041 0.131 4.348
H -1.112 2.266 -0.281
C 1.263 0.845 -0.519
H 3.266 1.125 -2.950
H -3.000 -0.121 4.481
H -2.001 0.198 2.100
C 1.781 2.252 -0.219
H 0.864 0.064 -5.863
C 1.273 0.756 -2.071
H 1.039 0.277 2.033
C 2.465 1.685 -2.466
H -2.463 -4.328 3.300
H 2.041 0.153 -0.167
H 2.348 -1.112 -2.017
N -0.888 -1.520 2.329
H 1.021 3.002 -0.452
H 1.758 1.215 -4.903
H 0.030 1.706 1.921
C 0.063 0.639 1.684
O -1.759 -4.000 1.426
C -1.850 -1.931 4.586
H 1.308 -1.730 -4.422